Computed acidities (isolated molecules, 298.15 K, ±0.5 kcal/mol)

CC(=O)OC(C#N)Cc1ccc(N)cc1

ion formed                      atom  deprotonation enthalpy (kcal/mol)
CC(=O)OC(C#N)Cc1ccc([NH-])cc1   N     357.5
[CH2-]C(=O)OC(C#N)Cc1ccc(N)cc1  C     357.8
CC(=O)O[C-](C#N)Cc1ccc(N)cc1    C     366.3

Cc1cccnc1N

ion formed      atom  deprotonation enthalpy (kcal/mol)
Cc1cccnc1[NH-]  N     361.9